# Isomers of C17H16F3N3 (computed, gas phase, 298.15 K, from a machine-learned potential, ±0.014 eV)

isomer: relative enthalpy (eV)
C=C/C(Cc1cccc(CC)c1)=N\c1cc(C(F)(F)F)cnn1: 0.151
C=C/C(Cc1cccc(CC)c1)=N/c1cc(C(F)(F)F)cnn1: 0.000